Distorted molecules, computed positions (Å) and forces (eV/Å, ±0.009). Atoms in the order of the SMILES, hydrogens last

CC(C)=CB(O)O

Energy above the relaxed shape: 0.984 eV

{"atoms": ["C", "C", "C", "C", "B", "O", "O", "H", "H", "H", "H", "H", "H", "H", "H", "H"],
 "positions": [[-0.414, 0.211, -1.616], [0.421, 0.46, -0.395], [1.554, 1.421, -0.612], [0.209, -0.105, 0.808], [-1.003, -1.172, 1.14], [-0.957, -1.562, 2.54], [-1.831, -1.608, 0.386], [-0.796, 1.159, -1.998], [-1.243, -0.459, -1.426], [0.211, -0.212, -2.406], [2.134, 1.574, 0.295], [2.218, 1.053, -1.397], [1.172, 2.386, -0.951], [0.914, 0.192, 1.583], [-0.28, -1.185, 3.1], [-2.42, -2.212, 0.844]],
 "forces": [[0.085, 0.012, -0.004], [0.182, 0.113, 0.131], [-0.015, -0.008, -0.06], [-1.386, -0.902, -0.648], [9.412, 4.995, 8.315], [-1.032, -0.333, -1.609], [-6.704, -3.709, -5.444], [-0.039, 0.004, -0.014], [-0.008, 0.02, -0.062], [-0.026, -0.008, -0.007], [-0.001, 0.0, -0.006], [0.016, 0.013, 0.001], [0.015, 0.032, -0.004], [-0.215, -0.204, 0.102], [0.017, 0.164, -0.497], [-0.302, -0.189, -0.196]]}

C/N=C(\C)CC(F)(F)F

Energy above the relaxed shape: 2.940 eV

{"atoms": ["C", "N", "C", "C", "C", "C", "F", "F", "F", "H", "H", "H", "H", "H", "H", "H", "H"],
 "positions": [[-1.605, 0.223, -1.884], [-1.387, -0.71, -0.975], [0.035, -0.229, -0.28], [0.828, 0.992, -0.67], [0.567, -1.099, 0.831], [0.477, -0.446, 2.186], [1.208, 0.677, 2.258], [-0.778, -0.115, 2.5], [0.926, -1.266, 3.144], [-0.992, 0.142, -2.784], [-1.665, 1.277, -1.608], [-2.604, -0.131, -2.122], [0.845, 1.109, -1.751], [1.848, 0.934, -0.302], [0.373, 1.888, -0.246], [1.616, -1.347, 0.67], [-0.02, -2.013, 0.87]],
 "forces": [[-3.107, 2.289, -4.056], [9.416, -0.581, 7.497], [-4.412, -2.455, -1.559], [-0.783, -0.443, -0.195], [-0.604, 0.061, -0.484], [-0.101, 0.044, 0.145], [0.027, 0.003, -0.023], [0.032, -0.014, -0.003], [0.008, -0.001, -0.038], [0.124, 0.01, -0.139], [0.171, 0.031, 0.307], [-0.707, 1.091, -1.39], [-0.015, 0.063, -0.112], [-0.019, -0.125, 0.067], [-0.059, 0.078, -0.026], [0.016, 0.001, -0.049], [0.014, -0.05, 0.061]]}

Cc1ccc(C(=N)CCN)cc1

Energy above the relaxed shape: 0.552 eV

{"atoms": ["C", "C", "C", "C", "C", "C", "N", "C", "C", "N", "C", "C", "H", "H", "H", "H", "H", "H", "H", "H", "H", "H", "H", "H", "H", "H"],
 "positions": [[-3.887, -2.194, -0.362], [-2.629, -1.43, -0.13], [-1.66, -1.249, -1.175], [-0.511, -0.548, -1.005], [-0.217, 0.008, 0.231], [1.028, 0.764, 0.416], [1.124, 1.735, 1.277], [2.172, 0.422, -0.416], [3.439, 1.193, -0.036], [3.364, 2.577, -0.465], [-1.15, -0.142, 1.227], [-2.313, -0.837, 1.085], [-4.771, -1.719, 0.139], [-4.127, -2.344, -1.381], [-3.778, -3.204, 0.065], [-1.906, -1.678, -2.178], [0.169, -0.459, -1.835], [0.198, 1.953, 1.751], [2.424, -0.639, -0.284], [2.008, 0.604, -1.412], [4.333, 0.753, -0.588], [3.663, 1.062, 1.041], [4.267, 3.072, -0.356], [2.707, 2.981, 0.171], [-0.944, 0.222, 2.256], [-3.001, -0.999, 1.894]],
 "forces": [[-0.644, -0.281, 1.727], [1.323, 0.668, -1.41], [-2.632, -1.359, -0.685], [0.661, -0.031, -0.152], [0.182, 0.183, -0.596], [-1.3, 1.651, 1.908], [-1.013, -0.201, -0.182], [2.62, -0.674, 2.168], [1.883, -0.755, -0.597], [0.612, 0.315, -0.043], [0.635, 0.679, 2.554], [-1.099, -0.989, -0.754], [0.845, -0.371, -0.403], [-0.086, 0.103, -1.127], [-0.129, 0.285, -0.004], [0.306, 0.387, 0.969], [0.101, 0.083, -0.042], [1.368, -0.674, -0.767], [-0.336, 0.032, -0.172], [-0.654, 0.329, -2.45], [-1.179, 0.207, 0.598], [-0.258, 0.075, -0.346], [-0.876, -0.613, 0.019], [-0.365, 0.763, 0.266], [0.064, -0.052, -0.894], [-0.031, 0.241, 0.414]]}